## Bond lengths and angles of N[C@@]1(F)CCNC[C@H]1C[C@@H]1CN[C@@H]2CC[C@H]2C1, computed (isolated molecules, atoms numbered as in the SMILES, hydrogens last)

{"bond": "N1-C2", "length_angstrom": 1.409}
{"bond": "C2-F3", "length_angstrom": 1.442}
{"bond": "C2-C4", "length_angstrom": 1.524}
{"bond": "C4-C5", "length_angstrom": 1.517}
{"bond": "C5-N6", "length_angstrom": 1.469}
{"bond": "N6-C7", "length_angstrom": 1.465}
{"bond": "C7-C8", "length_angstrom": 1.528}
{"bond": "C8-C9", "length_angstrom": 1.534}
{"bond": "C9-C10", "length_angstrom": 1.535}
{"bond": "C10-C11", "length_angstrom": 1.538}
{"bond": "C11-N12", "length_angstrom": 1.480}
{"bond": "N12-C13", "length_angstrom": 1.449}
{"bond": "C13-C14", "length_angstrom": 1.537}
{"bond": "C14-C15", "length_angstrom": 1.563}
{"bond": "C15-C16", "length_angstrom": 1.546}
{"bond": "C16-C17", "length_angstrom": 1.511}
{"bond": "C8-C2", "length_angstrom": 1.550}
{"bond": "C17-C10", "length_angstrom": 1.551}
{"bond": "C16-C13", "length_angstrom": 1.515}

{"angle": "N1-C2-F3", "value_degrees": 110.6}
{"angle": "N1-C2-C4", "value_degrees": 110.4}
{"angle": "N1-C2-C8", "value_degrees": 113.5}
{"angle": "F3-C2-C4", "value_degrees": 104.0}
{"angle": "F3-C2-C8", "value_degrees": 105.9}
{"angle": "C4-C2-C8", "value_degrees": 112.0}
{"angle": "C2-C4-C5", "value_degrees": 110.0}
{"angle": "C4-C5-N6", "value_degrees": 111.7}
{"angle": "C5-N6-C7", "value_degrees": 113.4}
{"angle": "N6-C7-C8", "value_degrees": 111.2}
{"angle": "C7-C8-C9", "value_degrees": 109.1}
{"angle": "C7-C8-C2", "value_degrees": 108.5}
{"angle": "C9-C8-C2", "value_degrees": 115.9}
{"angle": "C8-C9-C10", "value_degrees": 117.3}